# Conformers, computed (gas phase, atoms numbered as in the SMILES, hydrogens last, machine-learned potential, ±0.004 eV)

## CC(=O)Nc1cc(CN)ccn1

| conformer | shape | ΔE (eV) |
| --- | --- | --- |
| 1 | C1-C2-N4-C5 178°; C2-N4-C5-C6 -1°; C6-C7-C8-N9 150°; C7-C8-N9-H20 173° | 0.000 |
| 2 | C1-C2-N4-C5 178°; C2-N4-C5-C6 3°; C6-C7-C8-N9 -85°; C7-C8-N9-H20 -56° | 0.012 |
| 3 | C1-C2-N4-C5 -179°; C2-N4-C5-C6 2°; C6-C7-C8-N9 -13°; C7-C8-N9-H20 174° | 0.038 |
| 4 | C1-C2-N4-C5 -1°; C2-N4-C5-C6 178°; C6-C7-C8-N9 -23°; C7-C8-N9-H20 -71° | 0.152 |
| 5 | C1-C2-N4-C5 0°; C2-N4-C5-C6 179°; C6-C7-C8-N9 -146°; C7-C8-N9-H20 69° | 0.169 |

## CCOc1ccc2ccnc(C(C)(C)CNO)c2c1

| conformer | shape | ΔE (eV) |
| --- | --- | --- |
| 1 | C1-C2-O3-C4 79°; C2-O3-C4-C5 -179°; N10-C11-C12-C13 116°; C11-C12-C15-N16 -68°; C12-C15-N16-O17 -176°; hydrogen bond N16-H···N10 2.19 Å | 0.000 |
| 2 | C1-C2-O3-C4 180°; C2-O3-C4-C5 179°; N10-C11-C12-C13 -119°; C11-C12-C15-N16 -65°; C12-C15-N16-O17 -71°; hydrogen bond N16-H···N10 2.22 Å | 0.005 |
| 3 | C1-C2-O3-C4 180°; C2-O3-C4-C5 179°; N10-C11-C12-C13 2°; C11-C12-C15-N16 60°; C12-C15-N16-O17 -68° | 0.066 |
| 4 | C1-C2-O3-C4 -179°; C2-O3-C4-C5 179°; N10-C11-C12-C13 1°; C11-C12-C15-N16 -170°; C12-C15-N16-O17 174° | 0.071 |
| 5 | C1-C2-O3-C4 -79°; C2-O3-C4-C5 179°; N10-C11-C12-C13 -117°; C11-C12-C15-N16 -45°; C12-C15-N16-O17 -167° | 0.078 |

## CO[P@H]CCN

| conformer | shape | ΔE (eV) |
| --- | --- | --- |
| 1 | C1-O2-P3-C4 -122°; O2-P3-C4-C5 91°; P3-C4-C5-N6 -56°; C4-C5-N6-H15 -177° | 0.000 |
| 2 | C1-O2-P3-C4 -164°; O2-P3-C4-C5 -40°; P3-C4-C5-N6 -61°; C4-C5-N6-H15 -169° | 0.017 |
| 3 | C1-O2-P3-C4 -167°; O2-P3-C4-C5 -52°; P3-C4-C5-N6 179°; C4-C5-N6-H15 -62° | 0.018 |
| 4 | C1-O2-P3-C4 -106°; O2-P3-C4-C5 -49°; P3-C4-C5-N6 173°; C4-C5-N6-H15 -175° | 0.029 |
| 5 | C1-O2-P3-C4 -163°; O2-P3-C4-C5 77°; P3-C4-C5-N6 -179°; C4-C5-N6-H15 -57° | 0.033 |

## N[C@H](O)C(=O)NCCCl

| conformer | shape | ΔE (eV) |
| --- | --- | --- |
| 1 | H10-N1-C2-O3 49°; N1-C2-O3-H13 -140°; N1-C2-C4-O5 146°; C2-C4-N6-C7 177°; C4-N6-C7-C8 -75°; hydrogen bond O3-H···O5 2.02 Å | 0.000 |
| 2 | H10-N1-C2-O3 -69°; N1-C2-O3-H13 -143°; N1-C2-C4-O5 149°; C2-C4-N6-C7 -173°; C4-N6-C7-C8 80°; hydrogen bond O3-H···O5 2.04 Å | 0.017 |
| 3 | H10-N1-C2-O3 47°; N1-C2-O3-H13 -141°; N1-C2-C4-O5 147°; C2-C4-N6-C7 -177°; C4-N6-C7-C8 -78°; hydrogen bond O3-H···O5 2.03 Å | 0.050 |

## O=c1cc(Cc2ccccc2)oc2ccccc12

| conformer | shape | ΔE (eV) |
| --- | --- | --- |
| 1 | C3-C4-C5-C6 0°; C4-C5-C6-C7 -90° | 0.000 |
| 2 | C3-C4-C5-C6 -114°; C4-C5-C6-C7 -103° | 0.008 |
| 3 | C3-C4-C5-C6 115°; C4-C5-C6-C7 -66° | 0.009 |
| 4 | C3-C4-C5-C6 -116°; C4-C5-C6-C7 -101° | 0.009 |
| 5 | C3-C4-C5-C6 -115°; C4-C5-C6-C7 -128° | 0.012 |

## CC(=O)N[C@H]1CCCC[C@H]1C(=O)Oc1cnncc1C(=O)O

| conformer | shape | ΔE (eV) |
| --- | --- | --- |
| 1 | C1-C2-N4-C5 171°; C2-N4-C5-C6 156°; C9-C10-C11-O12 118°; C10-C11-O13-C14 -170°; C11-O13-C14-C15 -115°; N4 on C5 equatorial; C11 on C10 axial | 0.000 |
| 2 | C1-C2-N4-C5 179°; C2-N4-C5-C6 153°; C9-C10-C11-O12 101°; C10-C11-O13-C14 -180°; C11-O13-C14-C15 118°; N4 on C5 equatorial; C11 on C10 axial | 0.019 |
| 3 | C1-C2-N4-C5 -175°; C2-N4-C5-C6 99°; C9-C10-C11-O12 136°; C10-C11-O13-C14 -170°; C11-O13-C14-C15 -116°; N4 on C5 equatorial; C11 on C10 axial; hydrogen bond N4-H···O12 2.19 Å | 0.028 |
| 4 | C1-C2-N4-C5 178°; C2-N4-C5-C6 157°; C9-C10-C11-O12 97°; C10-C11-O13-C14 -179°; C11-O13-C14-C15 118°; N4 on C5 equatorial; C11 on C10 axial | 0.064 |
| 5 | C1-C2-N4-C5 170°; C2-N4-C5-C6 160°; C9-C10-C11-O12 26°; C10-C11-O13-C14 176°; C11-O13-C14-C15 -125°; N4 on C5 equatorial; C11 on C10 axial | 0.096 |